# Bond dissociation enthalpy by substituent, computed (isolated molecules, 298.15 K, machine-learned potential, ±2 kJ/mol)

{"substituent": "formyl", "molecule": "O=CCCCP(=O)(O)O", "product": "[CH2]CC=O + [CH2]P(=O)(O)O", "bond_dissociation_enthalpy_kj_per_mol": 392.3}
{"substituent": "benzyl", "molecule": "O=P(O)(O)CCCCc1ccccc1", "product": "[CH2]P(=O)(O)O + [CH2]CCc1ccccc1", "bond_dissociation_enthalpy_kj_per_mol": 378.9}
{"substituent": "methylsulfonyl", "molecule": "CS(=O)(=O)CCCP(=O)(O)O", "product": "[CH2]CS(C)(=O)=O + [CH2]P(=O)(O)O", "bond_dissociation_enthalpy_kj_per_mol": 387.7}
{"substituent": "cyano", "molecule": "N#CCCCP(=O)(O)O", "product": "[CH2]CC#N + [CH2]P(=O)(O)O", "bond_dissociation_enthalpy_kj_per_mol": 381.6}
{"substituent": "nitro", "molecule": "O=[N+]([O-])CCCP(=O)(O)O", "product": "[CH2]C[N+](=O)[O-] + [CH2]P(=O)(O)O", "bond_dissociation_enthalpy_kj_per_mol": 385.2}

{"substituent": "carboxy", "molecule": "CC(C)(CC(=O)O)S(C)(=O)=O", "product": "CC(C)([CH]C(=O)O)S(C)(=O)=O + [H]", "bond_dissociation_enthalpy_kj_per_mol": 395.9}
{"substituent": "bromo", "molecule": "CC(C)(CBr)S(C)(=O)=O", "product": "CC(C)([CH]Br)S(C)(=O)=O + [H]", "bond_dissociation_enthalpy_kj_per_mol": 411.8}
{"substituent": "tert-butyl", "molecule": "CC(C)(C)CC(C)(C)S(C)(=O)=O", "product": "CC(C)(C)[CH]C(C)(C)S(C)(=O)=O + [H]", "bond_dissociation_enthalpy_kj_per_mol": 405.1}
{"substituent": "aminomethyl", "molecule": "CC(C)(CCN)S(C)(=O)=O", "product": "CC(C)([CH]CN)S(C)(=O)=O + [H]", "bond_dissociation_enthalpy_kj_per_mol": 404.4}
{"substituent": "methoxy", "molecule": "COCC(C)(C)S(C)(=O)=O", "product": "CO[CH]C(C)(C)S(C)(=O)=O + [H]", "bond_dissociation_enthalpy_kj_per_mol": 393.2}

{"substituent": "2-hydroxyethyl", "molecule": "OCCC=C=CC1CCC1", "product": "OCCC=C=[C]C1CCC1 + [H]", "bond_dissociation_enthalpy_kj_per_mol": 365.4}
{"substituent": "methoxy", "molecule": "COC=C=CC1CCC1", "product": "COC=C=[C]C1CCC1 + [H]", "bond_dissociation_enthalpy_kj_per_mol": 358.6}
{"substituent": "4-methoxyphenyl", "molecule": "COc1ccc(C=C=CC2CCC2)cc1", "product": "COc1ccc(C=C=[C]C2CCC2)cc1 + [H]", "bond_dissociation_enthalpy_kj_per_mol": 340.6}
{"substituent": "cyanomethyl", "molecule": "N#CCC=C=CC1CCC1", "product": "N#CCC=C=[C]C1CCC1 + [H]", "bond_dissociation_enthalpy_kj_per_mol": 367.5}
{"substituent": "methylsulfonyl", "molecule": "CS(=O)(=O)C=C=CC1CCC1", "product": "CS(=O)(=O)C=C=[C]C1CCC1 + [H]", "bond_dissociation_enthalpy_kj_per_mol": 368.3}